Calculated bond lengths and angles of CS[C@@H]1C[C@@H](C(C)C)C(=O)O1 (gas phase, atoms numbered as in the SMILES, hydrogens last):

| bond | length (Å) |
| --- | --- |
| C1-S2 | 1.801 |
| S2-C3 | 1.803 |
| C3-C4 | 1.527 |
| C4-C5 | 1.526 |
| C5-C6 | 1.529 |
| C6-C7 | 1.524 |
| C6-C8 | 1.523 |
| C5-C9 | 1.517 |
| C9=O10 | 1.195 |
| C9-O11 | 1.364 |
| O11-C3 | 1.433 |

| angle | value (degrees) |
| --- | --- |
| C1-S2-C3 | 98.7 |
| S2-C3-C4 | 109.8 |
| S2-C3-O11 | 111.5 |
| C4-C3-O11 | 105.5 |
| C3-C4-C5 | 102.3 |
| C4-C5-C6 | 117.7 |
| C4-C5-C9 | 102.8 |
| C6-C5-C9 | 112.5 |
| C5-C6-C7 | 112.9 |
| C5-C6-C8 | 110.2 |
| C7-C6-C8 | 111.1 |
| C5-C9-O10 | 128.3 |
| C5-C9-O11 | 109.8 |
| O10-C9-O11 | 121.9 |